**Geometry and vibrations (computed, isolated molecules, Å, at the energy minimum)**

**CC(=O)[C@@H]1CCCC[C@@H](C(=O)Nc2snnc2Br)C1, C12H16BrN3O2S**

35
CC(=O)[C@@H]1CCCC[C@@H](C(=O)Nc2snnc2Br)C1
N -1.11 1.56 5.65
H -3.24 0.35 -2.68
H 1.84 -2.33 -1.38
H 1.67 0.28 -2.95
C -0.14 -0.80 -2.43
H 3.24 -1.48 -1.99
N -0.09 0.44 2.37
C 0.97 -0.15 0.27
C -3.13 -0.39 -1.89
O 2.16 0.59 2.25
H 1.54 -1.33 -3.62
H 1.06 1.53 -1.07
C -1.30 1.10 4.40
C -0.16 0.90 3.66
C 1.10 0.32 1.71
H 2.90 0.38 -0.47
C -0.69 0.40 -1.61
O -2.14 -0.07 0.24
H -0.27 1.63 0.07
C 2.23 -1.34 -1.61
C 2.32 -0.54 -0.31
H 0.32 -1.03 0.30
S 1.15 1.35 4.64
N 0.14 1.75 5.93
H -4.05 -0.48 -1.32
H -0.70 -0.85 -3.36
C 0.28 0.94 -0.57
H 2.88 -1.12 0.42
C 1.36 -0.74 -2.72
C -2.00 -0.01 -0.97
Br -3.02 0.75 3.77
H -0.35 -1.73 -1.90
H -0.92 1.20 -2.32
H -2.91 -1.34 -2.37
H -0.95 0.25 1.86

Harmonic vibrations (cm^-1): 19, 41, 46, 58, 90, 94, 103, 116, 151, 160, 175, 190, 226, 253, 292, 307, 321, 334, 348, 358, 368, 404, 452, 494, 532, 557, 567, 596, 644, 664, 676, 700, 728, 746, 781, 799, 819, 857, 861, 893, 928, 952, 968, 979, 983, 1027, 1042, 1051, 1062, 1111, 1146, 1150, 1177, 1198, 1212, 1222, 1240, 1260, 1265, 1275, 1306, 1315, 1333, 1337, 1353, 1370, 1378, 1390, 1394, 1399, 1407, 1420, 1473, 1485, 1487, 1492, 1492, 1496, 1507, 1511, 1583, 1743, 1753, 3015, 3017, 3025, 3032, 3032, 3046, 3048, 3059, 3074, 3077, 3083, 3095, 3101, 3119, 3166, 3469
Zero-point energy: 174.3 kcal/mol
Entropy at 298.15 K (vibrations below 60 cm^-1 counted as 60): 590.8 J/(mol K)
Rotational constants (GHz): 0.421, 0.177, 0.128

**CC(=O)[C@@H]1CCCC[C@H](C(=O)Nc2snnc2Br)C1, C12H16BrN3O2S**

35
CC(=O)[C@@H]1CCCC[C@H](C(=O)Nc2snnc2Br)C1
C -0.74 3.36 -3.07
H 2.91 -1.37 0.88
H 2.34 -0.55 3.25
H 3.41 0.24 1.32
H 0.07 -1.39 3.40
C 0.62 -1.50 2.46
C 2.53 -0.37 1.12
H 1.24 1.10 0.31
H 2.55 0.62 -0.78
C 0.27 -1.89 -0.04
O -0.94 0.73 1.25
H -2.97 -1.37 0.26
H -3.39 0.17 1.05
H 1.13 -2.47 2.51
S -2.51 1.63 -3.04
H -0.45 -2.38 -0.70
N -1.80 3.92 -3.70
H 1.42 -1.15 -1.65
Br 0.86 4.31 -2.87
C -2.81 -0.74 1.14
C 1.80 0.24 -0.07
C 1.68 -0.41 2.40
C -0.39 -1.60 1.32
C -0.28 0.04 -1.53
H 1.08 -2.60 0.14
H -1.00 -2.48 1.53
H -3.13 -1.30 2.01
C -1.35 -0.42 1.24
C -0.92 2.07 -2.63
H 0.88 1.75 -1.73
O -1.37 -0.45 -1.77
H 1.22 0.57 2.52
N 0.01 1.30 -1.97
N -2.82 3.12 -3.75
C 0.85 -0.70 -0.83

Harmonic vibrations (cm^-1): 18, 31, 52, 55, 95, 102, 118, 150, 158, 166, 180, 190, 211, 261, 268, 307, 329, 337, 343, 381, 398, 410, 436, 502, 515, 542, 564, 578, 608, 624, 665, 676, 706, 751, 767, 799, 818, 843, 871, 874, 914, 954, 966, 983, 991, 1023, 1029, 1054, 1081, 1099, 1148, 1176, 1185, 1201, 1210, 1239, 1242, 1259, 1264, 1272, 1298, 1328, 1343, 1346, 1357, 1375, 1383, 1395, 1401, 1403, 1416, 1432, 1467, 1480, 1482, 1484, 1488, 1492, 1505, 1512, 1577, 1728, 1760, 3006, 3013, 3023, 3028, 3036, 3039, 3040, 3056, 3059, 3074, 3090, 3097, 3105, 3112, 3163, 3606
Zero-point energy: 174.4 kcal/mol
Entropy at 298.15 K (vibrations below 60 cm^-1 counted as 60): 586.4 J/(mol K)
Rotational constants (GHz): 0.463, 0.170, 0.139

**CC(=O)[C@@H]1CCCC[C@@H](CCC[C@@H]2CCNC[C@H]2C(C)=O)O1, C18H31NO3**

53
CC(=O)[C@@H]1CCCC[C@@H](CCC[C@@H]2CCNC[C@H]2C(C)=O)O1
H -1.90 1.78 -3.23
H 0.20 1.43 0.56
H -2.28 0.88 2.25
H -4.25 0.25 -2.05
H 4.15 0.74 0.45
C 1.65 -0.86 1.21
H 4.57 0.72 2.14
H 2.35 1.16 3.69
H -3.38 0.56 0.06
C 3.73 0.64 1.45
C -2.06 -1.26 -1.96
H 1.03 -4.28 1.46
C -1.04 -0.24 -1.46
H 3.70 -1.47 0.99
C -2.55 1.54 -2.39
C -3.51 0.44 -2.83
C 1.31 -2.28 0.79
H -3.12 2.44 -2.14
H -3.34 -1.47 -3.52
H 3.19 -1.10 2.63
H 3.35 2.70 1.82
C 0.54 0.82 2.59
C 0.21 -0.09 -2.33
H -0.63 -0.63 -0.52
H 1.49 2.60 3.21
H 1.78 -3.19 2.67
H -2.81 2.20 0.27
C 3.12 -0.76 1.60
H -0.88 1.85 -1.12
O 0.96 0.84 -2.12
H -1.49 -0.36 1.31
C -0.34 1.44 1.51
N -2.73 -0.76 -3.15
H -0.32 -1.27 -4.03
C 1.82 1.62 2.86
C 2.76 1.80 1.67
H 0.07 -3.05 2.33
C -1.67 0.72 1.35
C 0.53 -1.14 -3.36
C -2.47 1.17 0.13
H -0.03 0.78 3.52
O 0.80 -0.56 2.32
H 1.43 -0.22 0.35
H -4.04 0.75 -3.73
H -1.57 -2.20 -2.19
H 0.71 -2.08 -2.84
H 1.42 -0.84 -3.90
H 2.18 1.97 0.76
C -1.69 1.13 -1.19
O 1.29 -2.58 -0.39
H -2.77 -1.46 -1.14
H -0.50 2.49 1.76
C 1.03 -3.28 1.88

Harmonic vibrations (cm^-1): 26, 30, 35, 43, 57, 67, 89, 110, 119, 127, 144, 161, 177, 188, 207, 208, 211, 256, 263, 281, 310, 324, 332, 366, 402, 408, 422, 446, 463, 491, 513, 521, 532, 565, 573, 585, 587, 636, 680, 746, 762, 769, 794, 813, 825, 848, 867, 885, 887, 902, 923, 934, 944, 966, 980, 994, 1002, 1017, 1023, 1039, 1050, 1055, 1058, 1071, 1080, 1088, 1106, 1110, 1129, 1137, 1147, 1153, 1181, 1189, 1201, 1212, 1227, 1230, 1245, 1262, 1280, 1281, 1288, 1296, 1304, 1319, 1327, 1331, 1337, 1355, 1358, 1363, 1373, 1380, 1383, 1386, 1387, 1393, 1395, 1397, 1405, 1412, 1413, 1426, 1436, 1467, 1477, 1477, 1480, 1483, 1485, 1487, 1489, 1493, 1498, 1502, 1510, 1514, 1516, 1521, 1744, 1766, 2942, 2947, 3017, 3024, 3030, 3031, 3032, 3034, 3040, 3044, 3045, 3049, 3052, 3054, 3057, 3058, 3070, 3072, 3074, 3079, 3083, 3084, 3088, 3093, 3095, 3106, 3125, 3126, 3160, 3164, 3532
Zero-point energy: 299.0 kcal/mol
Entropy at 298.15 K (vibrations below 60 cm^-1 counted as 60): 658.2 J/(mol K)
Rotational constants (GHz): 0.422, 0.204, 0.182